## Computed isomers (isolated molecules, 298.15 K)

### C10H14N2 (±2 kJ/mol)

| isomer | enthalpy above the lowest of these (kJ/mol) |
| --- | --- |
| CC(C)c1ccc(C2CC2)nn1 | 104.2 |
| C=Cc1ccc(C(C)(C)C)nn1 | 73.1 |
| CC(C)c1ccnc(C2CC2)n1 | 0.0 |

### C10H19NS (±0.9 kJ/mol)

| isomer | enthalpy above the lowest of these (kJ/mol) |
| --- | --- |
| CS[C@H]1CCC[C@@H]2NCCC[C@@H]21 | 12.1 |
| CS[C@H]1CCC[C@H]2NCCC[C@H]21 | 11.7 |
| CS[C@H]1CCC[C@@H]2NCCC[C@H]21 | 4.1 |
| CS[C@H]1CCC[C@H]2NCCC[C@@H]21 | 0.0 |